## Electron affinities of radicals (computed, isolated molecules, 298.15 K, from a machine-learned potential, ±0.5 kcal/mol)

radical                   anion                      electron affinity (kcal/mol)
CCC[N]C(=O)NCOC           CCC[N-]C(=O)NCOC           59.7
CCCNC(=O)[N]COC           CCCNC(=O)[N-]COC           59.7
COC(CC[NH])(OC)C1CO1      COC(CC[NH-])(OC)C1CO1      22.7
[O]C(=O)CC(=O)C(O)C(F)F   O=C([O-])CC(=O)C(O)C(F)F   103.1
O=C(O)[CH]C(=O)C(O)C(F)F  O=C(O)[CH-]C(=O)C(O)C(F)F  87.2
O=C(O)CC(=O)[C](O)C(F)F   O=C(O)CC(=O)[C-](O)C(F)F   66.8
[O]C(C(=O)CC(=O)O)C(F)F   O=C(O)CC(=O)C([O-])C(F)F   79.3
[CH2]C(=O)c1cnnn1C        [CH2-]C(=O)c1cnnn1C        57.6
[CH2]C(=O)NC1COCC1P(C)C   [CH2-]C(=O)NC1COCC1P(C)C   42.7
CC(=O)[N]C1COCC1P(C)C     CC(=O)[N-]C1COCC1P(C)C     69.4